Giraffe cut from copper, Cu62, computed

Root-mean-square spreads of the atoms along three axes (Å): as cut 6.4 × 3.6 × 1.5, relaxed 3.0 × 2.4 × 2.1

Energy released: 32.8 eV, error not measured

---

Rocket cut from potassium bromide, K18Br18

Root-mean-square spreads of the atoms along three axes (Å): as cut 6.2 × 3.3 × 2.8, relaxed 3.9 × 2.8 × 2.4

Energy released: 12.5 eV, ±2%

As cut (Å):
K -6.39 -6.40 -6.40
K -6.42 6.40 -6.40
Br -3.22 -6.42 -6.39
K -3.20 -6.41 -3.17
Br -3.15 -3.19 -3.22
K -3.17 -3.25 -0.02
K -3.20 -0.02 -3.19
Br -3.18 -0.06 0.00
K -3.23 -0.02 3.20
Br -3.23 0.02 6.39
K -3.22 0.01 9.58
Br -3.17 0.01 12.80
Br -3.20 3.22 -3.18
Br -3.24 6.38 -6.41
K -3.22 6.38 -3.17
K 0.02 -3.22 -3.17
Br 0.02 -3.19 -0.03
K 0.01 -3.17 3.18
Br 0.06 -3.20 6.40
K -0.04 -3.18 9.57
Br 0.00 -3.23 12.76
Br 0.04 -0.01 -3.19
K -0.00 -0.02 0.05
Br -0.03 0.01 3.22
K 0.01 -0.01 6.40
Br 0.03 -0.00 9.61
K 0.00 0.03 12.78
Br 0.01 3.23 0.01
K -0.01 3.23 3.21
Br -0.00 3.23 6.39
K 0.02 3.18 9.62
Br -0.02 3.20 12.81
K 3.21 0.02 -3.17
Br 3.19 -0.02 0.03
K 6.36 -0.03 -6.40
Br 6.41 -0.02 -3.14

Relaxed (Å):
K -2.27 -3.83 3.33
K -0.61 4.69 0.23
Br -4.63 -5.29 1.78
K -2.72 -5.96 -0.48
Br -2.84 -3.09 -1.81
K -5.02 -2.47 0.47
K -2.98 0.06 -2.87
Br -4.50 0.56 -0.15
K -4.84 1.67 2.74
Br -4.45 -1.40 3.38
K -5.15 -1.76 6.42
Br -5.15 -1.26 9.41
Br -2.06 3.08 -2.04
Br 1.33 6.05 -1.72
K 0.85 3.15 -3.18
K 0.20 -2.82 -0.76
Br -0.18 -5.36 1.23
K 2.21 -3.86 2.58
Br 3.24 -1.89 4.78
K 1.13 -1.46 6.93
Br -1.84 -2.39 6.41
Br 0.18 -0.18 -2.58
K -1.21 0.96 0.22
Br -0.23 -1.43 2.19
K -1.79 0.11 4.45
Br -4.20 1.67 5.99
K -2.68 0.18 8.49
Br 1.89 2.37 0.30
K 2.62 0.03 2.37
Br -1.84 3.00 2.75
K -1.87 3.71 5.80
Br -0.10 1.45 6.99
K 3.23 0.14 -1.92
Br 3.28 -2.19 0.15
K 3.87 4.54 -1.05
Br 4.00 2.68 -3.48

---

Stick-man cut from different solids and heated, 1.5 ps at each temperature

cut from,atoms,300 K,700 K,1100 K,1600 K,2200 K
silver chloride,Ag15Cl15,loses its shape without heat,loses its shape without heat,loses its shape without heat,loses its shape without heat,loses its shape without heat
silicon,H32Si22,holds its shape,holds its shape,holds its shape,holds its shape,holds its shape
germanium,Ge22H32,bends but holds,bends but holds,bends but holds,bends but holds,bends but holds
diamond,C24H34,holds its shape,holds its shape,holds its shape,holds its shape,bends but holds
copper,Cu36,loses its shape without heat,loses its shape without heat,loses its shape without heat,loses its shape without heat,loses its shape without heat
cubic boron nitride,B8H22N8,holds its shape,holds its shape,holds its shape,holds its shape,loses a piece
gold,Au36,loses its shape without heat,loses its shape without heat,loses its shape without heat,loses its shape without heat,loses its shape without heat
lithium fluoride,Li15F15,loses its shape without heat,loses its shape without heat,loses its shape without heat,loses its shape without heat,loses its shape without heat
silicon carbide,C8H20Si7,holds its shape,bends but holds,bends but holds,bends but holds,bends but holds
calcium oxide,Ca17O17,loses its shape without heat,loses its shape without heat,loses its shape without heat,loses its shape without heat,loses its shape without heat
gallium nitride,Ga10N10,bends but holds,bends but holds,bends but holds,bends but holds,loses a piece
table salt,Na18Cl18,loses its shape without heat,loses its shape without heat,loses its shape without heat,loses its shape without heat,loses its shape without heat
potassium bromide,K13Br13,loses its shape without heat,loses its shape without heat,loses its shape without heat,loses its shape without heat,loses its shape without heat
silver,Ag32,loses its shape without heat,loses its shape without heat,loses its shape without heat,loses its shape without heat,loses its shape without heat
magnesium oxide,Mg13O13,bends but holds,bends but holds,folds up,bends but holds,rearranges

---

Stick-man cut from silicon, H78Si67, heated, 1.5 ps at each temperature

| temperature (K) | bonds left from before heating | pieces | outcome |
| --- | --- | --- | --- |
| 300 | 100% | 1 | holds its shape |
| 700 | 100% | 1 | holds its shape |
| 1100 | 100% | 1 | holds its shape |
| 1600 | 100% | 1 | holds its shape |
| 2200 | 99% | 1 | holds its shape |